**Geometry (computed, isolated molecules, Å, at the energy minimum)**

28
C14H10N2O2
C 1.277 1.278 1.286
C -0.012 -1.007 1.072
H -1.974 0.660 0.102
C -0.693 0.613 2.737
C 0.285 -0.739 -2.703
C 3.582 0.401 0.276
O -0.816 1.637 3.357
H 1.457 2.055 2.029
C -1.333 0.266 -0.677
O -1.970 -2.398 1.572
C -1.316 -1.409 1.761
N -1.177 0.836 -5.469
H 0.907 -1.129 -3.495
C -0.989 0.525 -4.369
H 0.657 -1.865 1.072
C 0.509 -1.107 -1.384
H 4.505 0.056 -0.120
C -0.753 0.141 -3.008
H 1.318 -1.784 -1.147
H 1.185 -0.304 2.715
C 2.544 0.817 0.724
H -2.370 1.323 -2.232
H 0.666 1.721 0.499
C -0.293 -0.611 -0.359
N -1.649 -0.384 2.635
C -1.564 0.645 -1.990
H -2.511 -0.372 3.155
C 0.526 0.136 1.962
SMILES: C#CC[C@H]1C(=O)NC(=O)[C@H]1c1ccc(C#N)cc1

26
C9H15NO
O 0.621 1.926 0.764
H -0.421 -2.049 1.965
H 3.114 -1.475 -2.329
C 2.797 -0.761 -1.586
H 1.546 1.075 -1.496
C -1.616 1.454 1.422
H 0.993 -1.935 -1.114
H 2.112 0.197 0.800
H -1.955 0.924 2.314
C -0.199 1.063 1.051
H 1.777 -1.483 1.246
H 3.598 -0.285 -1.039
N 0.119 -0.262 1.045
H -3.080 0.773 -1.680
C -2.309 0.863 -0.929
H -1.773 -0.973 1.599
H 1.059 -0.106 -2.803
C -0.822 -1.343 1.237
C -2.605 1.261 0.307
H -1.006 -1.875 0.302
H -1.294 0.629 -1.225
C 1.568 0.061 -1.866
C 1.456 -0.650 0.616
C 1.524 -1.034 -0.837
H -1.568 2.511 1.682
H -3.635 1.496 0.553
SMILES: C=CCC(=O)N(C)CC1CC1